Enthalpies of isomers, computed (gas phase, 298.15 K):

C10H13F (±2 kJ/mol):

| isomer | relative enthalpy (kJ/mol) |
| --- | --- |
| C[C@@H](CF)Cc1ccccc1 | 0 |
| C[C@@H](CCF)c1ccccc1 | 2 |

C11H15FO2 (±3 kJ/mol):

| isomer | relative enthalpy (kJ/mol) |
| --- | --- |
| CC[C@@H](O)[C@@H](O)Cc1ccc(F)cc1 | 0 |
| O[C@H](CCc1ccccc1)[C@@H](O)CF | 14 |
| CCC[C@@](O)(OC)c1ccc(F)cc1 | 19 |
| COc1ccc(C[C@@H](CO)CF)cc1 | 61 |

C14H15ClO2 (±1.1 kJ/mol):

| isomer | relative enthalpy (kJ/mol) |
| --- | --- |
| O=C(/C=C(\O)c1ccc(Cl)cc1)CC1CCC1 | 0 |
| O=C(/C=C(/O)c1ccc(Cl)cc1)CC1CCC1 | 56 |

C6H11NOS (±0.8 kJ/mol):

| isomer | relative enthalpy (kJ/mol) |
| --- | --- |
| O=C[C@@H]1CCC[C@@H](S)N1 | 0 |
| O=C[C@@H]1CCC[C@H](S)N1 | 2 |

C4H6BNO6 (±2 kJ/mol):

| isomer | relative enthalpy (kJ/mol) |
| --- | --- |
| O=C(O)/C=N/OC(=O)CB(O)O | 0 |
| O=C(/C=C\B(O)O)OC[N+](=O)[O-] | 200 |
| O=C(CB(O)O)C(=O)C[N+](=O)[O-] | 202 |
| O=C(CCC(=O)[N+](=O)[O-])B(O)O | 226 |
| O=C(/C=C/[C@@H](O)B(O)O)[N+](=O)[O-] | 257 |

C11H13NO3 (±1 kJ/mol):

| isomer | relative enthalpy (kJ/mol) |
| --- | --- |
| CO/C=N/OC(=O)Cc1ccc(C)cc1 | 0 |
| CO/C=N\OC(=O)Cc1ccc(C)cc1 | 15 |

C14H17FO2 (±3 kJ/mol):

| isomer | relative enthalpy (kJ/mol) |
| --- | --- |
| CC(C)(C)CC(=O)/C=C(\O)c1ccc(F)cc1 | 0 |
| CC(C)(C)/C(O)=C/C(=O)Cc1ccc(F)cc1 | 5 |
| CC(C)(C)CC(=O)C(=O)Cc1ccc(F)cc1 | 28 |
| C=CCC[C@@H](C)OC(=O)Cc1ccc(F)cc1 | 37 |
| C[C@@H](Cc1ccc(F)cc1)OC(=O)CC1CC1 | 66 |

C7H13ClN2 (±0.8 kJ/mol):

| isomer | relative enthalpy (kJ/mol) |
| --- | --- |
| C=C[C@@H](N/C=C\Cl)N(C)C | 0 |
| C=C[C@@H](N/C=C/Cl)N(C)C | 16 |